Computed conformers (isolated molecules, atoms numbered as in the SMILES, hydrogens last, from a machine-learned potential, ±0.004 eV):

**C=C[C@@H](C)C[C@@H](C=C)C(=C)C**

conformer: shape, relative energy (eV)
1: C1-C2-C3-C4 117°; C2-C3-C5-C6 63°; C3-C5-C6-C7 65°; C5-C6-C7-C8 -120°; C5-C6-C9-C10 -16°, 0.000
2: C1-C2-C3-C4 -4°; C2-C3-C5-C6 172°; C3-C5-C6-C7 180°; C5-C6-C7-C8 3°; C5-C6-C9-C10 124°, 0.035
3: C1-C2-C3-C4 119°; C2-C3-C5-C6 64°; C3-C5-C6-C7 72°; C5-C6-C7-C8 12°; C5-C6-C9-C10 122°, 0.041
4: C1-C2-C3-C4 121°; C2-C3-C5-C6 67°; C3-C5-C6-C7 72°; C5-C6-C7-C8 10°; C5-C6-C9-C10 -95°, 0.056
5: C1-C2-C3-C4 118°; C2-C3-C5-C6 61°; C3-C5-C6-C7 69°; C5-C6-C7-C8 143°; C5-C6-C9-C10 126°, 0.071

**C=C[C@@H](C)C[C@H](C=C)C(=C)C**

1: C1-C2-C3-C4 118°; C2-C3-C5-C6 64°; C3-C5-C6-C7 -177°; C5-C6-C7-C8 120°; C5-C6-C9-C10 -123°, 0.000
2: C1-C2-C3-C4 121°; C2-C3-C5-C6 60°; C3-C5-C6-C7 -175°; C5-C6-C7-C8 121°; C5-C6-C9-C10 28°, 0.007
3: C1-C2-C3-C4 121°; C2-C3-C5-C6 60°; C3-C5-C6-C7 -170°; C5-C6-C7-C8 -114°; C5-C6-C9-C10 28°, 0.022
4: C1-C2-C3-C4 120°; C2-C3-C5-C6 178°; C3-C5-C6-C7 -60°; C5-C6-C7-C8 123°; C5-C6-C9-C10 16°, 0.031
5: C1-C2-C3-C4 120°; C2-C3-C5-C6 176°; C3-C5-C6-C7 -60°; C5-C6-C7-C8 125°; C5-C6-C9-C10 -118°, 0.052

**C=CO[C@@H](/C=C/C(=O)O)CC#N**

1: C1-C2-O3-C4 -7°; C2-O3-C4-C5 82°; O3-C4-C5-C6 5°; C5-C6-C7-O8 2°; C6-C7-O9-H19 180°, 0.000
2: C1-C2-O3-C4 -1°; C2-O3-C4-C5 159°; O3-C4-C5-C6 -2°; C5-C6-C7-O8 0°; C6-C7-O9-H19 180°, 0.005
3: C1-C2-O3-C4 -5°; C2-O3-C4-C5 80°; O3-C4-C5-C6 10°; C5-C6-C7-O8 1°; C6-C7-O9-H19 179°, 0.017
4: C1-C2-O3-C4 -6°; C2-O3-C4-C5 81°; O3-C4-C5-C6 8°; C5-C6-C7-O8 179°; C6-C7-O9-H19 -180°, 0.045
5: C1-C2-O3-C4 -1°; C2-O3-C4-C5 160°; O3-C4-C5-C6 -137°; C5-C6-C7-O8 -178°; C6-C7-O9-H19 -180°, 0.047

**C=CO[C@@H](/C=C\C(=O)O)CC#N**

1: C1-C2-O3-C4 -1°; C2-O3-C4-C5 159°; O3-C4-C5-C6 -147°; C5-C6-C7-O8 5°; C6-C7-O9-H19 179°, 0.000
2: C1-C2-O3-C4 -160°; C2-O3-C4-C5 77°; O3-C4-C5-C6 -159°; C5-C6-C7-O8 -10°; C6-C7-O9-H19 180°, 0.017
3: C1-C2-O3-C4 174°; C2-O3-C4-C5 150°; O3-C4-C5-C6 -159°; C5-C6-C7-O8 -7°; C6-C7-O9-H19 180°, 0.029
4: C1-C2-O3-C4 9°; C2-O3-C4-C5 137°; O3-C4-C5-C6 -157°; C5-C6-C7-O8 -9°; C6-C7-O9-H19 180°, 0.038

**N#Cc1ccc(C[C@@H]([SiH3])C(=O)O)cc1**

1: C5-C6-C7-C8 -82°; C6-C7-C8-Si9 171°; C7-C8-C10-O11 -30°; C8-C10-O12-H23 178°, 0.000
2: C5-C6-C7-C8 99°; C6-C7-C8-Si9 -44°; C7-C8-C10-O11 -2°; C8-C10-O12-H23 -179°, 0.044
3: C5-C6-C7-C8 103°; C6-C7-C8-Si9 174°; C7-C8-C10-O11 142°; C8-C10-O12-H23 -178°, 0.068
4: C5-C6-C7-C8 -106°; C6-C7-C8-Si9 59°; C7-C8-C10-O11 137°; C8-C10-O12-H23 -178°, 0.089
5: C5-C6-C7-C8 98°; C6-C7-C8-Si9 -46°; C7-C8-C10-O11 -79°; C8-C10-O12-H23 -180°, 0.165

**N#CNC(=O)c1ccccn1**

1: C2-N3-C4-O5 0°; N3-C4-C6-C7 180°, 0.000
2: C2-N3-C4-O5 165°; N3-C4-C6-C7 163°, 0.252

16
N#CNC(=O)c1ccccn1 conformer 1, 0.000 eV
N -2.342 -2.958 3.043
C -1.896 -2.266 2.228
N -1.401 -1.468 1.271
C -0.167 -0.855 1.389
O 0.557 -0.982 2.344
C 0.171 -0.014 0.196
C 1.379 0.669 0.173
C 1.667 1.440 -0.944
C 0.740 1.492 -1.977
C -0.442 0.770 -1.855
N -0.732 0.026 -0.788
H -1.922 -1.288 0.424
H 2.052 0.580 1.012
H 2.596 1.988 -1.009
H 0.924 2.078 -2.865
H -1.185 0.789 -2.641

16
N#CNC(=O)c1ccccn1 conformer 2, 0.252 eV
N 2.556 -0.452 2.561
C 1.689 0.283 2.337
N 0.700 1.188 2.221
C -0.363 1.212 1.322
O -1.302 1.942 1.538
C -0.279 0.343 0.113
C -1.446 0.082 -0.598
C -1.349 -0.716 -1.728
C -0.102 -1.202 -2.097
C 1.004 -0.871 -1.322
N 0.925 -0.111 -0.230
H 0.567 1.808 3.006
H -2.382 0.502 -0.261
H -2.228 -0.953 -2.310
H 0.019 -1.826 -2.970
H 1.992 -1.227 -1.582